Computed bonds broken and formed (isolated molecules, 298.15 K, bond dissociation enthalpies in kJ/mol, from a machine-learned potential, ±2 kJ/mol)

C#CCNS(=O)(=O)CN + O -> NCS(=O)(=O)NCO + C#C: ΔH 29.4 kJ/mol
  broken: C-C in C#CCNS(=O)(=O)CN 492.7, O-H in O 496.4
  formed: C-O in NCS(=O)(=O)NCO 402.5, C-H in C#C 557.2

C=CC1CCCCC1 + [H][H] -> C=C + C1CCCCC1: ΔH -22.8 kJ/mol
  broken: C-C in C=CC1CCCCC1 418.0, H-H in [H][H] 435.4
  formed: C-H in C=C 462.1, C-H in C1CCCCC1 414.1